Calculated enthalpies of homolysis (gas phase, 298.15 K, machine-learned potential, ±0.02 eV)

COc1ccc(CC(=O)C(O)Cl)cc1

{"bond": "C-O", "radicals_formed": "[CH3] + [O]c1ccc(CC(=O)C(O)Cl)cc1", "enthalpy_of_homolysis_ev": 2.860}
{"bond": "C-O", "radicals_formed": "C[O] + O=C(Cc1cc[c]cc1)C(O)Cl", "enthalpy_of_homolysis_ev": 4.442}
{"bond": "C-C", "radicals_formed": "COc1cc[c]cc1 + [CH2]C(=O)C(O)Cl", "enthalpy_of_homolysis_ev": 4.267}
{"bond": "C-C", "radicals_formed": "[CH2]c1ccc(OC)cc1 + O=[C]C(O)Cl", "enthalpy_of_homolysis_ev": 3.356}
{"bond": "C-C", "radicals_formed": "COc1ccc(C[C]=O)cc1 + O[CH]Cl", "enthalpy_of_homolysis_ev": 3.566}
{"bond": "C-O", "radicals_formed": "COc1ccc(CC(=O)[CH]Cl)cc1 + [OH]", "enthalpy_of_homolysis_ev": 3.962}
{"bond": "C-Cl", "radicals_formed": "COc1ccc(CC(=O)[CH]O)cc1 + [Cl]", "enthalpy_of_homolysis_ev": 2.960}
{"bond": "C-H", "radicals_formed": "[CH2]Oc1ccc(CC(=O)C(O)Cl)cc1 + [H]", "enthalpy_of_homolysis_ev": 4.251}
{"bond": "C-H", "radicals_formed": "COc1[c]cc(CC(=O)C(O)Cl)cc1 + [H]", "enthalpy_of_homolysis_ev": 4.891}
{"bond": "C-H", "radicals_formed": "COc1c[c]c(CC(=O)C(O)Cl)cc1 + [H]", "enthalpy_of_homolysis_ev": 4.894}
{"bond": "C-H", "radicals_formed": "COc1ccc([CH]C(=O)C(O)Cl)cc1 + [H]", "enthalpy_of_homolysis_ev": 3.521}
{"bond": "C-H", "radicals_formed": "COc1ccc(CC(=O)[C](O)Cl)cc1 + [H]", "enthalpy_of_homolysis_ev": 3.629}
{"bond": "O-H", "radicals_formed": "COc1ccc(CC(=O)C([O])Cl)cc1 + [H]", "enthalpy_of_homolysis_ev": 4.534}

O=C(O)C(O)(O)CC(F)F

{"bond": "C-O", "radicals_formed": "O=[C]C(O)(O)CC(F)F + [OH]", "enthalpy_of_homolysis_ev": 4.741}
{"bond": "C-C", "radicals_formed": "O=[C]O + O[C](O)CC(F)F", "enthalpy_of_homolysis_ev": 3.717}
{"bond": "C-O", "radicals_formed": "O=C(O)[C](O)CC(F)F + [OH]", "enthalpy_of_homolysis_ev": 3.680}
{"bond": "C-C", "radicals_formed": "O=C(O)[C](O)O + [CH2]C(F)F", "enthalpy_of_homolysis_ev": 3.486}
{"bond": "C-C", "radicals_formed": "[CH2]C(O)(O)C(=O)O + F[CH]F", "enthalpy_of_homolysis_ev": 4.194}
{"bond": "C-F", "radicals_formed": "O=C(O)C(O)(O)C[CH]F + [F]", "enthalpy_of_homolysis_ev": 5.253}
{"bond": "O-H", "radicals_formed": "[O]C(=O)C(O)(O)CC(F)F + [H]", "enthalpy_of_homolysis_ev": 4.865}
{"bond": "O-H", "radicals_formed": "[O]C(O)(CC(F)F)C(=O)O + [H]", "enthalpy_of_homolysis_ev": 4.774}
{"bond": "C-H", "radicals_formed": "O=C(O)C(O)(O)[CH]C(F)F + [H]", "enthalpy_of_homolysis_ev": 4.494}
{"bond": "C-H", "radicals_formed": "O=C(O)C(O)(O)C[C](F)F + [H]", "enthalpy_of_homolysis_ev": 4.473}

NC=CC=O

{"bond": "C-N", "radicals_formed": "[NH2] + [CH]=CC=O", "enthalpy_of_homolysis_ev": 4.853}
{"bond": "C-C", "radicals_formed": "[CH]=CN + [CH]=O", "enthalpy_of_homolysis_ev": 4.647}
{"bond": "N-H", "radicals_formed": "[NH]C=CC=O + [H]", "enthalpy_of_homolysis_ev": 4.161}
{"bond": "C-H", "radicals_formed": "N[C]=CC=O + [H]", "enthalpy_of_homolysis_ev": 4.726}
{"bond": "C-H", "radicals_formed": "NC=[C]C=O + [H]", "enthalpy_of_homolysis_ev": 5.039}
{"bond": "C-H", "radicals_formed": "NC=C[C]=O + [H]", "enthalpy_of_homolysis_ev": 3.977}

O=C(O)C(O)C(=O)OCCO

{"bond": "C-O", "radicals_formed": "O=[C]C(O)C(=O)OCCO + [OH]", "enthalpy_of_homolysis_ev": 4.719}
{"bond": "C-C", "radicals_formed": "O=[C]O + O=C([CH]O)OCCO", "enthalpy_of_homolysis_ev": 3.211}
{"bond": "C-O", "radicals_formed": "O=C(O)[CH]C(=O)OCCO + [OH]", "enthalpy_of_homolysis_ev": 3.800}
{"bond": "C-C", "radicals_formed": "O=C(O)[CH]O + O=[C]OCCO", "enthalpy_of_homolysis_ev": 3.252}
{"bond": "C-O", "radicals_formed": "O=[C]C(O)C(=O)O + [O]CCO", "enthalpy_of_homolysis_ev": 4.385}
{"bond": "C-O", "radicals_formed": "[O]C(=O)C(O)C(=O)O + [CH2]CO", "enthalpy_of_homolysis_ev": 4.062}
{"bond": "C-C", "radicals_formed": "[CH2]OC(=O)C(O)C(=O)O + [CH2]O", "enthalpy_of_homolysis_ev": 3.847}
{"bond": "C-O", "radicals_formed": "[CH2]COC(=O)C(O)C(=O)O + [OH]", "enthalpy_of_homolysis_ev": 4.150}
{"bond": "O-H", "radicals_formed": "[O]C(=O)C(O)C(=O)OCCO + [H]", "enthalpy_of_homolysis_ev": 4.810}
{"bond": "C-H", "radicals_formed": "O=C(O)[C](O)C(=O)OCCO + [H]", "enthalpy_of_homolysis_ev": 3.604}
{"bond": "O-H", "radicals_formed": "[O]C(C(=O)O)C(=O)OCCO + [H]", "enthalpy_of_homolysis_ev": 4.851}
{"bond": "C-H", "radicals_formed": "O=C(O)C(O)C(=O)O[CH]CO + [H]", "enthalpy_of_homolysis_ev": 4.358}
{"bond": "C-H", "radicals_formed": "O=C(O)C(O)C(=O)OC[CH]O + [H]", "enthalpy_of_homolysis_ev": 4.031}
{"bond": "O-H", "radicals_formed": "[O]CCOC(=O)C(O)C(=O)O + [H]", "enthalpy_of_homolysis_ev": 4.648}

ClCOc1ccccc1

{"bond": "C-Cl", "radicals_formed": "[Cl] + [CH2]Oc1ccccc1", "enthalpy_of_homolysis_ev": 3.580}
{"bond": "C-O", "radicals_formed": "[CH2]Cl + [O]c1ccccc1", "enthalpy_of_homolysis_ev": 2.842}
{"bond": "C-O", "radicals_formed": "[O]CCl + [c]1ccccc1", "enthalpy_of_homolysis_ev": 4.331}
{"bond": "C-H", "radicals_formed": "Cl[CH]Oc1ccccc1 + [H]", "enthalpy_of_homolysis_ev": 4.194}
{"bond": "C-H", "radicals_formed": "ClCOc1[c]cccc1 + [H]", "enthalpy_of_homolysis_ev": 4.895}
{"bond": "C-H", "radicals_formed": "ClCOc1c[c]ccc1 + [H]", "enthalpy_of_homolysis_ev": 4.888}
{"bond": "C-H", "radicals_formed": "ClCOc1cc[c]cc1 + [H]", "enthalpy_of_homolysis_ev": 4.930}

COC(=O)CNC(=O)CO[N+](=O)[O-]

{"bond": "C-O", "radicals_formed": "[CH3] + [O]C(=O)CNC(=O)CO[N+](=O)[O-]", "enthalpy_of_homolysis_ev": 3.889}
{"bond": "C-O", "radicals_formed": "C[O] + O=[C]CNC(=O)CO[N+](=O)[O-]", "enthalpy_of_homolysis_ev": 4.391}
{"bond": "C-C", "radicals_formed": "CO[C]=O + [CH2]NC(=O)CO[N+](=O)[O-]", "enthalpy_of_homolysis_ev": 3.770}
{"bond": "C-N", "radicals_formed": "[CH2]C(=O)OC + [NH]C(=O)CO[N+](=O)[O-]", "enthalpy_of_homolysis_ev": 4.054}
{"bond": "C-N", "radicals_formed": "COC(=O)C[NH] + O=[C]CO[N+](=O)[O-]", "enthalpy_of_homolysis_ev": 4.277}
{"bond": "C-C", "radicals_formed": "COC(=O)CN[C]=O + [CH2]O[N+](=O)[O-]", "enthalpy_of_homolysis_ev": 3.732}
{"bond": "C-O", "radicals_formed": "[CH2]C(=O)NCC(=O)OC + [O][N+](=O)[O-]", "enthalpy_of_homolysis_ev": 3.372}
{"bond": "C-H", "radicals_formed": "[CH2]OC(=O)CNC(=O)CO[N+](=O)[O-] + [H]", "enthalpy_of_homolysis_ev": 4.313}
{"bond": "C-H", "radicals_formed": "COC(=O)[CH]NC(=O)CO[N+](=O)[O-] + [H]", "enthalpy_of_homolysis_ev": 3.713}
{"bond": "N-H", "radicals_formed": "COC(=O)C[N]C(=O)CO[N+](=O)[O-] + [H]", "enthalpy_of_homolysis_ev": 4.794}
{"bond": "C-H", "radicals_formed": "COC(=O)CNC(=O)[CH]O[N+](=O)[O-] + [H]", "enthalpy_of_homolysis_ev": 4.057}
{"bond": "N-O", "radicals_formed": "COC(=O)CNC(=O)C[O] + O=[N+][O-]", "enthalpy_of_homolysis_ev": 1.666}

CCN1CCC(C#N)CC1=O

{"bond": "C-C", "radicals_formed": "[CH3] + [CH2]N1CCC(C#N)CC1=O", "enthalpy_of_homolysis_ev": 3.641}
{"bond": "C-N", "radicals_formed": "[CH2]C + N#CC1CC[N]C(=O)C1", "enthalpy_of_homolysis_ev": 4.084}
{"bond": "C-C", "radicals_formed": "CCN1CC[CH]CC1=O + [C]#N", "enthalpy_of_homolysis_ev": 5.141}
{"bond": "C-H", "radicals_formed": "[CH2]CN1CCC(C#N)CC1=O + [H]", "enthalpy_of_homolysis_ev": 4.432}
{"bond": "C-H", "radicals_formed": "C[CH]N1CCC(C#N)CC1=O + [H]", "enthalpy_of_homolysis_ev": 4.105}
{"bond": "C-H", "radicals_formed": "CCN1[CH]CC(C#N)CC1=O + [H]", "enthalpy_of_homolysis_ev": 3.923}
{"bond": "C-H", "radicals_formed": "CCN1C[CH]C(C#N)CC1=O + [H]", "enthalpy_of_homolysis_ev": 4.372}
{"bond": "C-H", "radicals_formed": "CCN1CC[C](C#N)CC1=O + [H]", "enthalpy_of_homolysis_ev": 3.927}
{"bond": "C-H", "radicals_formed": "CCN1CCC(C#N)[CH]C1=O + [H]", "enthalpy_of_homolysis_ev": 4.160}

O=C(O)NC(=O)Nc1ccco1

{"bond": "C-O", "radicals_formed": "O=[C]NC(=O)Nc1ccco1 + [OH]", "enthalpy_of_homolysis_ev": 4.819}
{"bond": "C-N", "radicals_formed": "O=[C]O + [NH]C(=O)Nc1ccco1", "enthalpy_of_homolysis_ev": 4.521}
{"bond": "C-N", "radicals_formed": "[NH]C(=O)O + O=[C]Nc1ccco1", "enthalpy_of_homolysis_ev": 4.591}
{"bond": "C-N", "radicals_formed": "O=[C]NC(=O)O + [NH]c1ccco1", "enthalpy_of_homolysis_ev": 3.372}
{"bond": "C-N", "radicals_formed": "[NH]C(=O)NC(=O)O + [c]1ccco1", "enthalpy_of_homolysis_ev": 5.159}
{"bond": "O-H", "radicals_formed": "[O]C(=O)NC(=O)Nc1ccco1 + [H]", "enthalpy_of_homolysis_ev": 4.946}
{"bond": "N-H", "radicals_formed": "O=C(O)[N]C(=O)Nc1ccco1 + [H]", "enthalpy_of_homolysis_ev": 4.630}
{"bond": "N-H", "radicals_formed": "O=C(O)NC(=O)[N]c1ccco1 + [H]", "enthalpy_of_homolysis_ev": 3.613}
{"bond": "C-H", "radicals_formed": "O=C(O)NC(=O)Nc1[c]cco1 + [H]", "enthalpy_of_homolysis_ev": 5.286}
{"bond": "C-H", "radicals_formed": "O=C(O)NC(=O)Nc1c[c]co1 + [H]", "enthalpy_of_homolysis_ev": 5.196}
{"bond": "C-H", "radicals_formed": "O=C(O)NC(=O)Nc1cc[c]o1 + [H]", "enthalpy_of_homolysis_ev": 5.242}